## Calculated molecules in contact (isolated molecules, best geometry found, against the relaxed molecules far apart, ±0.4 kJ/mol)

pair: interaction energy (kJ/mol) | closest contact
- C#CC/C=C/N with CO: -23.6 | N···H 2.05 Å
- SC1CC1 with c1cnc[nH]1: -21.1 | S···H 2.51 Å

19
C#CC/C=C/N and CO, interaction energy -23.6 kJ/mol
C 2.7355 -0.3297 1.6182
C 1.5660 -0.4924 1.8601
C 0.1359 -0.6619 2.1326
C -0.7182 0.1245 1.1791
C -1.5647 -0.4552 0.3282
N -2.2998 0.2144 -0.6630
H 3.7658 -0.1877 1.4067
H -0.1183 -1.7209 2.0679
H -0.0572 -0.3529 3.1618
H -0.5927 1.2012 1.1725
H -1.6688 -1.5329 0.3058
H -3.1828 -0.2224 -0.8717
H -2.4332 1.1958 -0.4677
C 1.0922 0.4658 -2.2311
O -0.1043 1.2005 -2.4088
H 1.9040 1.0735 -2.6228
H 1.2913 0.2559 -1.1783
H 1.0755 -0.4783 -2.7811
H -0.8262 0.7026 -2.0085

19
SC1CC1 and c1cnc[nH]1, interaction energy -21.1 kJ/mol
S -0.2920 -1.4292 -2.1764
C -1.1163 0.1465 -2.2686
C -1.5124 0.8846 -1.0216
C -0.3324 1.3494 -1.8215
H -1.3431 -2.1619 -1.7873
H -1.7409 0.2706 -3.1401
H -1.3131 0.4122 -0.0718
H -2.4200 1.4671 -1.0693
H -0.4273 2.2474 -2.4114
H 0.6477 1.1773 -1.4019
C 0.2842 -1.0166 2.1505
C 0.9245 -0.2898 3.1160
N 2.0121 0.3654 2.5857
C 2.0219 0.0332 1.3158
N 1.0009 -0.8037 0.9990
H -0.5820 -1.6516 2.1767
H 0.6703 -0.2033 4.1573
H 2.7419 0.3636 0.5872
H 0.7762 -1.1612 0.0818